**Conformers of CC[Si@@](C)(CP(C)C)c1nnn[nH]1, calculated (gas phase, atoms numbered as in the SMILES, hydrogens last, machine-learned potential, ±0.004 eV)**

{"conformer": "1", "shape": "C1-C2-Si3-C4 51°; C2-Si3-C5-P6 57°; Si3-C5-P6-C7 170°; C2-Si3-C9-N10 95°", "energy_above_the_lowest_ev": 0.000}
{"conformer": "2", "shape": "C1-C2-Si3-C4 -61°; C2-Si3-C5-P6 61°; Si3-C5-P6-C7 170°; C2-Si3-C9-N10 94°", "energy_above_the_lowest_ev": 0.006}
{"conformer": "3", "shape": "C1-C2-Si3-C4 51°; C2-Si3-C5-P6 176°; Si3-C5-P6-C7 87°; C2-Si3-C9-N10 25°", "energy_above_the_lowest_ev": 0.008}
{"conformer": "4", "shape": "C1-C2-Si3-C4 -61°; C2-Si3-C5-P6 174°; Si3-C5-P6-C7 -171°; C2-Si3-C9-N10 27°", "energy_above_the_lowest_ev": 0.019}